Conformers (calculated, gas phase, atoms numbered as in the SMILES, hydrogens last, ±0.1 kcal/mol)

COC(=O)CN(C)C(=O)CCC(C)=O

| conformer | shape | relative energy (kcal/mol) |
| --- | --- | --- |
| 1 | C1-O2-C3-O4 6°; O2-C3-C5-N6 10°; C3-C5-N6-C7 -88°; C5-N6-C8-O9 14°; N6-C8-C10-C11 173° | 0.00 |
| 2 | C1-O2-C3-O4 1°; O2-C3-C5-N6 170°; C3-C5-N6-C7 80°; C5-N6-C8-O9 -8°; N6-C8-C10-C11 176° | 0.24 |
| 3 | C1-O2-C3-O4 1°; O2-C3-C5-N6 -167°; C3-C5-N6-C7 79°; C5-N6-C8-O9 170°; N6-C8-C10-C11 -177° | 0.42 |
| 4 | C1-O2-C3-O4 1°; O2-C3-C5-N6 173°; C3-C5-N6-C7 81°; C5-N6-C8-O9 -10°; N6-C8-C10-C11 178° | 0.74 |
| 5 | C1-O2-C3-O4 2°; O2-C3-C5-N6 4°; C3-C5-N6-C7 -84°; C5-N6-C8-O9 6°; N6-C8-C10-C11 -174° | 0.86 |

C[Si](C)(C)c1cccnc1OC(F)(F)F

| conformer | shape | relative energy (kcal/mol) |
| --- | --- | --- |
| 1 | C1-Si2-C5-C6 0°; N9-C10-O11-C12 0°; C10-O11-C12-F13 180° | 0.00 |
| 2 | C1-Si2-C5-C6 175°; N9-C10-O11-C12 0°; C10-O11-C12-F13 -62° | 2.15 |

C[C@@H](C=O)Cc1ccc(C#N)cc1

| conformer | shape | relative energy (kcal/mol) |
| --- | --- | --- |
| 1 | C1-C2-C3-O4 110°; C1-C2-C5-C6 168°; C2-C5-C6-C7 -78° | 0.00 |
| 2 | C1-C2-C3-O4 125°; C1-C2-C5-C6 64°; C2-C5-C6-C7 76° | 0.13 |
| 3 | C1-C2-C3-O4 142°; C1-C2-C5-C6 -51°; C2-C5-C6-C7 93° | 0.38 |
| 4 | C1-C2-C3-O4 1°; C1-C2-C5-C6 -58°; C2-C5-C6-C7 94° | 1.03 |
| 5 | C1-C2-C3-O4 -128°; C1-C2-C5-C6 62°; C2-C5-C6-C7 74° | 1.13 |